Acidities of N#CC1CCCC1C(=O)O, computed (gas phase, 298.15 K, ±0.02 eV)

| ion formed | atom | deprotonation enthalpy (eV) |
| --- | --- | --- |
| N#CC1CCCC1C(=O)[O-] | O | 14.441 |
| N#C[C-]1CCCC1C(=O)O | C | 15.332 |
| N#CC1CCC[C-]1C(=O)O | C | 15.456 |